## Conformers (computed, isolated molecules, atoms numbered as in the SMILES, hydrogens last, ±0.004 eV)

### OCC/C=C/C=C/C=C/c1ccccc1

| conformer | shape | relative energy (eV) |
| --- | --- | --- |
| 1 | H16-O1-C2-C3 -51°; O1-C2-C3-C4 63°; C2-C3-C4-C5 -106°; C4-C5-C6-C7 179°; C6-C7-C8-C9 179° | 0.000 |
| 2 | H16-O1-C2-C3 177°; O1-C2-C3-C4 -64°; C2-C3-C4-C5 -121°; C4-C5-C6-C7 179°; C6-C7-C8-C9 179° | 0.056 |
| 3 | H16-O1-C2-C3 -179°; O1-C2-C3-C4 -177°; C2-C3-C4-C5 -117°; C4-C5-C6-C7 179°; C6-C7-C8-C9 179° | 0.062 |
| 4 | H16-O1-C2-C3 -65°; O1-C2-C3-C4 -175°; C2-C3-C4-C5 -115°; C4-C5-C6-C7 -180°; C6-C7-C8-C9 -179° | 0.065 |
| 5 | H16-O1-C2-C3 64°; O1-C2-C3-C4 178°; C2-C3-C4-C5 -2°; C4-C5-C6-C7 -180°; C6-C7-C8-C9 -180° | 0.100 |

### OCC/C=C/C=C/C=C\c1ccccc1

| conformer | shape | relative energy (eV) |
| --- | --- | --- |
| 1 | H16-O1-C2-C3 -64°; O1-C2-C3-C4 -174°; C2-C3-C4-C5 -112°; C4-C5-C6-C7 -179°; C6-C7-C8-C9 177° | 0.000 |
| 2 | H16-O1-C2-C3 -69°; O1-C2-C3-C4 -61°; C2-C3-C4-C5 -120°; C4-C5-C6-C7 -179°; C6-C7-C8-C9 176° | 0.006 |
| 3 | H16-O1-C2-C3 52°; O1-C2-C3-C4 58°; C2-C3-C4-C5 -121°; C4-C5-C6-C7 180°; C6-C7-C8-C9 177° | 0.020 |
| 4 | H16-O1-C2-C3 180°; O1-C2-C3-C4 -179°; C2-C3-C4-C5 -2°; C4-C5-C6-C7 180°; C6-C7-C8-C9 -176° | 0.025 |
| 5 | H16-O1-C2-C3 51°; O1-C2-C3-C4 -63°; C2-C3-C4-C5 106°; C4-C5-C6-C7 179°; C6-C7-C8-C9 38° | 0.100 |

### OCC/C=C/C=C\C=C/c1ccccc1

| conformer | shape | relative energy (eV) |
| --- | --- | --- |
| 1 | H16-O1-C2-C3 -50°; O1-C2-C3-C4 63°; C2-C3-C4-C5 -104°; C4-C5-C6-C7 -178°; C6-C7-C8-C9 -173° | 0.000 |
| 2 | H16-O1-C2-C3 -49°; O1-C2-C3-C4 65°; C2-C3-C4-C5 15°; C4-C5-C6-C7 179°; C6-C7-C8-C9 173° | 0.059 |
| 3 | H16-O1-C2-C3 -177°; O1-C2-C3-C4 -176°; C2-C3-C4-C5 -115°; C4-C5-C6-C7 -179°; C6-C7-C8-C9 -173° | 0.062 |
| 4 | H16-O1-C2-C3 -71°; O1-C2-C3-C4 61°; C2-C3-C4-C5 108°; C4-C5-C6-C7 179°; C6-C7-C8-C9 172° | 0.064 |
| 5 | H16-O1-C2-C3 -79°; O1-C2-C3-C4 58°; C2-C3-C4-C5 80°; C4-C5-C6-C7 168°; C6-C7-C8-C9 -49° | 0.101 |

### OCC/C=C/C=C\C=C\c1ccccc1

| conformer | shape | relative energy (eV) |
| --- | --- | --- |
| 1 | H16-O1-C2-C3 -53°; O1-C2-C3-C4 64°; C2-C3-C4-C5 -104°; C4-C5-C6-C7 -178°; C6-C7-C8-C9 179° | 0.000 |
| 2 | H16-O1-C2-C3 175°; O1-C2-C3-C4 -63°; C2-C3-C4-C5 -119°; C4-C5-C6-C7 -179°; C6-C7-C8-C9 180° | 0.056 |
| 3 | H16-O1-C2-C3 -49°; O1-C2-C3-C4 65°; C2-C3-C4-C5 15°; C4-C5-C6-C7 180°; C6-C7-C8-C9 180° | 0.058 |
| 4 | H16-O1-C2-C3 -179°; O1-C2-C3-C4 -177°; C2-C3-C4-C5 -117°; C4-C5-C6-C7 179°; C6-C7-C8-C9 -180° | 0.061 |
| 5 | H16-O1-C2-C3 -178°; O1-C2-C3-C4 -176°; C2-C3-C4-C5 -114°; C4-C5-C6-C7 -179°; C6-C7-C8-C9 180° | 0.061 |